Electron affinities of radicals (calculated, isolated molecules, 298.15 K, ±2 kJ/mol)

radical	anion	electron affinity (kJ/mol)
COC(=O)[CH]C(C)(C)N(C)C	COC(=O)[CH-]C(C)(C)N(C)C	169.1
CC(C)(C)c1coc([NH])n1	CC(C)(C)c1coc([NH-])n1	189.0
COC1=NC(SC)=C[N]1	COc1nc(SC)c[n-]1	215.2
[CH2]C(=O)N1CC([N+](=O)[O-])CC1=O	[CH2-]C(=O)N1CC([N+](=O)[O-])CC1=O	229.8
[NH]C(=O)C1=CCC1	[NH-]C(=O)C1=CCC1	281.2
CC(=O)N1CC([N+](=O)[O-])[CH]C1=O	CC(=O)N1CC([N+](=O)[O-])[CH-]C1=O	291.7
CSC[N]C(=O)NCCO	CSC[N-]C(=O)NCCO	294.1
CSCNC(=O)[N]CCO	CSCNC(=O)[N-]CCO	295.2
N#Cc1ncncc1S([NH])(=O)=O	N#Cc1ncncc1S([NH-])(=O)=O	403.1